**Computed conformers of C#CC(=O)/C(=C\C=C)CC#N (isolated molecules, atoms numbered as in the SMILES, hydrogens last, machine-learned potential, ±0.1 kcal/mol)**

conformer,shape,ΔE (kcal/mol)
1,C2-C3-C5-C6 0°; C5-C6-C7-C8 180°; C3-C5-C9-C10 179°,0.00
2,C2-C3-C5-C6 -175°; C5-C6-C7-C8 -180°; C3-C5-C9-C10 178°,0.58
3,C2-C3-C5-C6 -171°; C5-C6-C7-C8 -179°; C3-C5-C9-C10 70°,1.55
4,C2-C3-C5-C6 -14°; C5-C6-C7-C8 180°; C3-C5-C9-C10 -71°,1.85